Computed conformers (isolated molecules, atoms numbered as in the SMILES, hydrogens last, machine-learned potential, ±0.1 kcal/mol):

C(#C[C@@H](c1cncnn1)c1ncsn1)c1ccccn1

conformer	shape	energy above the lowest (kcal/mol)
1	C2-C3-C4-C5 41°; C2-C3-C10-N11 -70°	0.00
2	C2-C3-C4-C5 42°; C2-C3-C10-N11 -67°	0.14
3	C2-C3-C4-C5 49°; C2-C3-C10-N11 127°	1.03
4	C2-C3-C4-C5 -180°; C2-C3-C10-N11 -60°	2.57

CSC[Si@@](C)(COCCCO)c1cc2nnncc2nc1CO

conformer	shape	energy above the lowest (kcal/mol)
1	C1-S2-C3-Si4 177°; S2-C3-Si4-C5 -59°; C3-Si4-C6-O7 57°; Si4-C6-O7-C8 -76°; C6-O7-C8-C9 -170°; hydrogen bond O23-H···O11 1.81 Å	0.00
2	C1-S2-C3-Si4 176°; S2-C3-Si4-C5 178°; C3-Si4-C6-O7 -169°; Si4-C6-O7-C8 179°; C6-O7-C8-C9 -179°	1.18
3	C1-S2-C3-Si4 92°; S2-C3-Si4-C5 65°; C3-Si4-C6-O7 21°; Si4-C6-O7-C8 -95°; C6-O7-C8-C9 172°; hydrogen bond O11-H···O7 1.95 Å; hydrogen bond O23-H···N20 1.97 Å	2.85
4	C1-S2-C3-Si4 -173°; S2-C3-Si4-C5 -156°; C3-Si4-C6-O7 -82°; Si4-C6-O7-C8 85°; C6-O7-C8-C9 -176°; hydrogen bond O11-H···O7 1.97 Å	3.52
5	C1-S2-C3-Si4 172°; S2-C3-Si4-C5 40°; C3-Si4-C6-O7 -162°; Si4-C6-O7-C8 171°; C6-O7-C8-C9 72°; hydrogen bond O23-H···O7 1.75 Å	3.64

C=CCc1nccc(-c2ccc(F)cc2)n1

conformer	shape	energy above the lowest (kcal/mol)
1	C1-C2-C3-C4 119°; C2-C3-C4-N5 74°; C7-C8-C9-C10 21°	0.00
2	C1-C2-C3-C4 118°; C2-C3-C4-N5 -104°; C7-C8-C9-C10 20°	0.06
3	C1-C2-C3-C4 117°; C2-C3-C4-N5 74°; C7-C8-C9-C10 -21°	0.07
4	C1-C2-C3-C4 118°; C2-C3-C4-N5 -109°; C7-C8-C9-C10 160°	0.08
5	C1-C2-C3-C4 116°; C2-C3-C4-N5 -101°; C7-C8-C9-C10 -21°	0.12

C=C[C@@H](CF)OC(=O)CCOC

conformer	shape	energy above the lowest (kcal/mol)
1	C1-C2-C3-C4 116°; C2-C3-C4-F5 54°; C2-C3-O6-C7 156°; C3-O6-C7-O8 0°; O6-C7-C9-C10 140°	0.00
2	C1-C2-C3-C4 116°; C2-C3-C4-F5 54°; C2-C3-O6-C7 156°; C3-O6-C7-O8 1°; O6-C7-C9-C10 179°	0.27
3	C1-C2-C3-C4 117°; C2-C3-C4-F5 -64°; C2-C3-O6-C7 155°; C3-O6-C7-O8 0°; O6-C7-C9-C10 -131°	0.30
4	C1-C2-C3-C4 -124°; C2-C3-C4-F5 55°; C2-C3-O6-C7 154°; C3-O6-C7-O8 0°; O6-C7-C9-C10 -146°	0.44
5	C1-C2-C3-C4 116°; C2-C3-C4-F5 -65°; C2-C3-O6-C7 157°; C3-O6-C7-O8 -3°; O6-C7-C9-C10 -47°	0.77